## Enthalpies of homolysis of CSc1nsnc1NO (computed, isolated molecules, 298.15 K, ±2 kJ/mol)

bond	radicals formed	enthalpy of homolysis (kJ/mol)
C-H	[CH2]Sc1nsnc1NO + [H] (hydrogen atom)	399.1
C-S	C[S] + ONc1[c]nsn1	374.3
C-N	CSc1[c]nsn1 + [NH]O	363.0
N-H	CSc1nsnc1[N]O + [H] (hydrogen atom)	317.1
O-H	CSc1nsnc1N[O] + [H] (hydrogen atom)	309.9
C-S	[CH3] (methyl radical) + ONc1nsnc1[S]	287.0
N-O	CSc1nsnc1[NH] + [OH] (hydroxyl radical)	201.0